Computed electron affinities of radicals (gas phase, 298.15 K, machine-learned potential, ±2 kJ/mol):

{"radical": "C#CCOC(=O)c1cccc(C[NH])c1", "anion": "C#CCOC(=O)c1cccc(C[NH-])c1", "electron_affinity_kj_per_mol": 115.3}
{"radical": "C#CCOC(=O)c1cccc(C([CH2])=O)c1", "anion": "C#CCOC(=O)c1cccc(C([CH2-])=O)c1", "electron_affinity_kj_per_mol": 218.4}
{"radical": "[C]#CCOC(=O)c1cccc(N(C)C)c1", "anion": "[C-]#CCOC(=O)c1cccc(N(C)C)c1", "electron_affinity_kj_per_mol": 321.8}
{"radical": "[C]#CCOC(=O)c1cccc(C(C)(C)C)c1", "anion": "[C-]#CCOC(=O)c1cccc(C(C)(C)C)c1", "electron_affinity_kj_per_mol": 324.4}
{"radical": "[C]#CCOC(=O)c1cccc(C(C)C)c1", "anion": "[C-]#CCOC(=O)c1cccc(C(C)C)c1", "electron_affinity_kj_per_mol": 325.0}
{"radical": "[C]#CCOC(=O)c1cccc(C=C)c1", "anion": "[C-]#CCOC(=O)c1cccc(C=C)c1", "electron_affinity_kj_per_mol": 327.6}
{"radical": "[C]#CCOC(=O)c1cccc(CN)c1", "anion": "[C-]#CCOC(=O)c1cccc(CN)c1", "electron_affinity_kj_per_mol": 327.7}
{"radical": "[C]#Cc1cccc(C(=O)OCC#C)c1", "anion": "[C-]#Cc1cccc(C(=O)OCC#C)c1", "electron_affinity_kj_per_mol": 328.9}
{"radical": "[C]#CCOC(=O)c1cccc(C#C)c1", "anion": "[C-]#CCOC(=O)c1cccc(C#C)c1", "electron_affinity_kj_per_mol": 331.3}
{"radical": "[C]#CCOC(=O)c1cccc(Cl)c1", "anion": "[C-]#CCOC(=O)c1cccc(Cl)c1", "electron_affinity_kj_per_mol": 335.0}
{"radical": "[C]#CCOC(=O)c1cccc(C(=O)O)c1", "anion": "[C-]#CCOC(=O)c1cccc(C(=O)O)c1", "electron_affinity_kj_per_mol": 335.9}
{"radical": "[C]#CCOC(=O)c1cccc(C(C)=O)c1", "anion": "[C-]#CCOC(=O)c1cccc(C(C)=O)c1", "electron_affinity_kj_per_mol": 340.1}
{"radical": "[C]#CCOC(=O)c1cccc(C=O)c1", "anion": "[C-]#CCOC(=O)c1cccc(C=O)c1", "electron_affinity_kj_per_mol": 340.7}
{"radical": "O=Cc1cccc(C(=O)[N]CCl)c1", "anion": "O=Cc1cccc(C(=O)[N-]CCl)c1", "electron_affinity_kj_per_mol": 363.3}
{"radical": "C#CCOC(=O)c1cccc(C([O])=O)c1", "anion": "C#CCOC(=O)c1cccc(C(=O)[O-])c1", "electron_affinity_kj_per_mol": 369.5}
{"radical": "O=Cc1cccc(C(=O)[N]C[N+](=O)[O-])c1", "anion": "O=Cc1cccc(C(=O)[N-]C[N+](=O)[O-])c1", "electron_affinity_kj_per_mol": 383.8}